# Vibrations (calculated, isolated molecules, harmonic)

## COc1ccc(/C=C/[C@@H]2C[C@H]2[N+](=O)[O-])cc1, C12H13NO3

Frequencies (harmonic, cm-1): 19, 37, 50, 70, 92, 104, 158, 174, 192, 252, 261, 279, 335, 386, 419, 430, 447, 492, 517, 536, 600, 648, 689, 728, 730, 776, 814, 827, 847, 854, 866, 903, 930, 948, 969, 977, 992, 1028, 1039, 1081, 1087, 1098, 1119, 1131, 1151, 1183, 1197, 1214, 1228, 1238, 1284, 1309, 1314, 1331, 1344, 1362, 1402, 1425, 1455, 1480, 1482, 1507, 1517, 1555, 1603, 1623, 1661, 1704, 3023, 3092, 3145, 3158, 3161, 3161, 3166, 3174, 3189, 3208, 3221, 3244, 3260
Zero-point energy: 608.3 kJ/mol
Entropy at 298.15 K (vibrations below 60 cm^-1 counted as 60): 514.4 J/(mol K)
Rotational constants (GHz): 2.297, 0.151, 0.146

## COc1ccc(/C=C\[C@@H]2C[C@@H]2[N+](=O)[O-])cc1, C12H13NO3

Frequencies (harmonic, cm-1): 18, 37, 50, 66, 105, 106, 162, 196, 248, 263, 282, 320, 337, 370, 423, 428, 484, 509, 523, 573, 630, 655, 674, 715, 739, 766, 809, 822, 827, 835, 846, 872, 892, 948, 964, 980, 988, 1030, 1039, 1081, 1083, 1114, 1128, 1131, 1165, 1182, 1196, 1212, 1213, 1224, 1267, 1291, 1337, 1342, 1346, 1370, 1413, 1439, 1461, 1480, 1482, 1507, 1517, 1554, 1603, 1619, 1661, 1685, 3022, 3091, 3155, 3155, 3160, 3171, 3178, 3187, 3195, 3207, 3220, 3237, 3256
Zero-point energy: 609.3 kJ/mol
Entropy at 298.15 K (vibrations below 60 cm^-1 counted as 60): 507.8 J/(mol K)
Rotational constants (GHz): 1.106, 0.241, 0.218

## CC(C)CSCc1ccc(F)cc1, C11H15FS

Frequencies (harmonic, cm-1): 22, 34, 48, 83, 113, 166, 221, 229, 246, 295, 317, 340, 368, 408, 421, 424, 428, 482, 538, 643, 692, 738, 756, 781, 815, 830, 849, 856, 859, 914, 932, 957, 970, 976, 977, 1034, 1102, 1111, 1142, 1173, 1176, 1204, 1226, 1250, 1264, 1271, 1287, 1320, 1338, 1361, 1374, 1404, 1420, 1445, 1460, 1479, 1496, 1498, 1509, 1518, 1551, 1644, 1658, 3024, 3026, 3029, 3038, 3057, 3088, 3098, 3104, 3108, 3110, 3122, 3178, 3186, 3215, 3216
Zero-point energy: 616.3 kJ/mol
Entropy at 298.15 K (vibrations below 60 cm^-1 counted as 60): 485.3 J/(mol K)
Rotational constants (GHz): 1.199, 0.381, 0.323

## C#Cc1cc2cccc(N(C)C)c2[nH]1, C12H12N2

Frequencies (harmonic, cm-1): 70, 95, 102, 119, 186, 233, 239, 253, 304, 326, 351, 374, 419, 430, 462, 481, 557, 568, 575, 594, 619, 635, 668, 680, 722, 750, 788, 824, 871, 891, 935, 969, 1001, 1055, 1076, 1082, 1123, 1157, 1177, 1186, 1221, 1226, 1249, 1324, 1338, 1364, 1391, 1431, 1445, 1466, 1476, 1492, 1505, 1512, 1528, 1536, 1572, 1633, 1662, 2168, 2967, 2974, 3082, 3084, 3135, 3136, 3184, 3200, 3210, 3261, 3462, 3676
Zero-point energy: 555.4 kJ/mol
Entropy at 298.15 K (vibrations below 60 cm^-1 counted as 60): 456.1 J/(mol K)
Rotational constants (GHz): 1.134, 0.526, 0.375